# Conformers, calculated (isolated molecules, atoms numbered as in the SMILES, hydrogens last, from a machine-learned potential, ±0.004 eV)

## C=CO[C@H](O)/C=C/[SiH3]

conformer	shape	relative energy (eV)
1	C1-C2-O3-C4 8°; C2-O3-C4-O5 -71°; O3-C4-O5-H13 -65°; O3-C4-C6-C7 141°	0.000
2	C1-C2-O3-C4 178°; C2-O3-C4-O5 -65°; O3-C4-O5-H13 -64°; O3-C4-C6-C7 140°	0.017
3	C1-C2-O3-C4 -180°; C2-O3-C4-O5 -66°; O3-C4-O5-H13 -67°; O3-C4-C6-C7 -1°	0.025
4	C1-C2-O3-C4 10°; C2-O3-C4-O5 -73°; O3-C4-O5-H13 -63°; O3-C4-C6-C7 -125°	0.043
5	C1-C2-O3-C4 -11°; C2-O3-C4-O5 -153°; O3-C4-O5-H13 -71°; O3-C4-C6-C7 5°	0.070

## C=CO[C@H](S)/C=C/C=O

conformer	shape	relative energy (eV)
1	C1-C2-O3-C4 -170°; C2-O3-C4-S5 -68°; O3-C4-S5-H14 -68°; O3-C4-C6-C7 6°; C6-C7-C8-O9 180°	0.000
2	C1-C2-O3-C4 -2°; C2-O3-C4-S5 -80°; O3-C4-S5-H14 58°; O3-C4-C6-C7 -137°; C6-C7-C8-O9 -180°	0.029
3	C1-C2-O3-C4 -171°; C2-O3-C4-S5 -68°; O3-C4-S5-H14 -63°; O3-C4-C6-C7 -130°; C6-C7-C8-O9 -180°	0.052
4	C1-C2-O3-C4 5°; C2-O3-C4-S5 -79°; O3-C4-S5-H14 -170°; O3-C4-C6-C7 -135°; C6-C7-C8-O9 180°	0.062
5	C1-C2-O3-C4 -3°; C2-O3-C4-S5 -80°; O3-C4-S5-H14 70°; O3-C4-C6-C7 5°; C6-C7-C8-O9 3°	0.067

## C=CO[C@H](S)/C=C\C=O

conformer	shape	relative energy (eV)
1	C1-C2-O3-C4 2°; C2-O3-C4-S5 -78°; O3-C4-S5-H14 -67°; O3-C4-C6-C7 -146°; C6-C7-C8-O9 -7°	0.000
2	C1-C2-O3-C4 2°; C2-O3-C4-S5 -75°; O3-C4-S5-H14 -85°; O3-C4-C6-C7 -148°; C6-C7-C8-O9 -179°	0.020
3	C1-C2-O3-C4 175°; C2-O3-C4-S5 -75°; O3-C4-S5-H14 163°; O3-C4-C6-C7 -153°; C6-C7-C8-O9 -12°	0.028
4	C1-C2-O3-C4 -1°; C2-O3-C4-S5 -165°; O3-C4-S5-H14 167°; O3-C4-C6-C7 -155°; C6-C7-C8-O9 -13°	0.042
5	C1-C2-O3-C4 -170°; C2-O3-C4-S5 -68°; O3-C4-S5-H14 -67°; O3-C4-C6-C7 -135°; C6-C7-C8-O9 -180°	0.065

## C=CO[C@H](S)/C=C/CF

conformer	shape	relative energy (eV)
1	C1-C2-O3-C4 2°; C2-O3-C4-S5 -76°; O3-C4-S5-H14 -78°; O3-C4-C6-C7 5°; C6-C7-C8-F9 -120°	0.000
2	C1-C2-O3-C4 -9°; C2-O3-C4-S5 -153°; O3-C4-S5-H14 -79°; O3-C4-C6-C7 8°; C6-C7-C8-F9 1°	0.034
3	C1-C2-O3-C4 166°; C2-O3-C4-S5 -69°; O3-C4-S5-H14 -70°; O3-C4-C6-C7 3°; C6-C7-C8-F9 121°	0.038
4	C1-C2-O3-C4 -1°; C2-O3-C4-S5 -80°; O3-C4-S5-H14 55°; O3-C4-C6-C7 -130°; C6-C7-C8-F9 0°	0.042
5	C1-C2-O3-C4 2°; C2-O3-C4-S5 -76°; O3-C4-S5-H14 -77°; O3-C4-C6-C7 -128°; C6-C7-C8-F9 -124°	0.045

## C=CO[C@H](S)/C=C\CF

conformer	shape	relative energy (eV)
1	C1-C2-O3-C4 -2°; C2-O3-C4-S5 -80°; O3-C4-S5-H14 60°; O3-C4-C6-C7 -158°; C6-C7-C8-F9 135°	0.000
2	C1-C2-O3-C4 -2°; C2-O3-C4-S5 -80°; O3-C4-S5-H14 67°; O3-C4-C6-C7 36°; C6-C7-C8-F9 157°	0.018
3	C1-C2-O3-C4 -174°; C2-O3-C4-S5 -67°; O3-C4-S5-H14 -73°; O3-C4-C6-C7 12°; C6-C7-C8-F9 172°	0.041
4	C1-C2-O3-C4 -1°; C2-O3-C4-S5 -80°; O3-C4-S5-H14 64°; O3-C4-C6-C7 50°; C6-C7-C8-F9 -133°	0.053
5	C1-C2-O3-C4 -1°; C2-O3-C4-S5 -163°; O3-C4-S5-H14 63°; O3-C4-C6-C7 -138°; C6-C7-C8-F9 5°	0.077

## C=CO[C@H](S)/C=C/O

conformer	shape	relative energy (eV)
1	C1-C2-O3-C4 -1°; C2-O3-C4-S5 -79°; O3-C4-S5-H13 53°; O3-C4-C6-C7 -124°; C6-C7-O8-H16 0°	0.000
2	C1-C2-O3-C4 2°; C2-O3-C4-S5 -75°; O3-C4-S5-H13 -79°; O3-C4-C6-C7 2°; C6-C7-O8-H16 -1°	0.007
3	C1-C2-O3-C4 2°; C2-O3-C4-S5 -74°; O3-C4-S5-H13 -81°; O3-C4-C6-C7 -119°; C6-C7-O8-H16 -1°	0.032
4	C1-C2-O3-C4 -1°; C2-O3-C4-S5 -79°; O3-C4-S5-H13 54°; O3-C4-C6-C7 -124°; C6-C7-O8-H16 -179°	0.056
5	C1-C2-O3-C4 160°; C2-O3-C4-S5 66°; O3-C4-S5-H13 52°; O3-C4-C6-C7 -113°; C6-C7-O8-H16 -1°	0.073